Computed conformers (gas phase, atoms numbered as in the SMILES, hydrogens last, machine-learned potential, ±0.4 kJ/mol):

CN(C(N)=O)[C@@H]1[C@@H](CO)CC[C@@]1([N+](=O)[O-])C(F)(F)F:

conformer  shape                                                                                                                    relative energy (kJ/mol)
1          C1-N2-C3-N4 18°; N2-C3-N4-H23 170°; C1-N2-C6-C7 58°; C6-C7-C8-O9 55°; C7-C8-O9-H29 -77°; hydrogen bond O9-H···O5 1.97 Å  0.00
2          C1-N2-C3-N4 14°; N2-C3-N4-H23 170°; C1-N2-C6-C7 65°; C6-C7-C8-O9 55°; C7-C8-O9-H29 -81°; hydrogen bond O9-H···O5 1.97 Å  0.62
3          C1-N2-C3-N4 22°; N2-C3-N4-H23 29°; C1-N2-C6-C7 55°; C6-C7-C8-O9 -60°; C7-C8-O9-H29 81°; hydrogen bond O9-H···O5 2.02 Å   10.41
4          C1-N2-C3-N4 14°; N2-C3-N4-H23 -168°; C1-N2-C6-C7 -135°; C6-C7-C8-O9 56°; C7-C8-O9-H29 175°                               12.14
5          C1-N2-C3-N4 22°; N2-C3-N4-H23 170°; C1-N2-C6-C7 -136°; C6-C7-C8-O9 59°; C7-C8-O9-H29 176°                                17.73

CN(C(N)=O)[C@@H]1[C@@H](CO)CC[C@]1([N+](=O)[O-])C(F)(F)F:

conformer  shape                                                                                                                        relative energy (kJ/mol)
1          C1-N2-C3-N4 179°; N2-C3-N4-H23 -171°; C1-N2-C6-C7 37°; C6-C7-C8-O9 63°; C7-C8-O9-H29 -165°; hydrogen bond N4-H···O14 2.12 Å  0.00
2          C1-N2-C3-N4 0°; N2-C3-N4-H23 170°; C1-N2-C6-C7 -126°; C6-C7-C8-O9 -61°; C7-C8-O9-H29 177°                                    3.05
3          C1-N2-C3-N4 3°; N2-C3-N4-H23 -30°; C1-N2-C6-C7 -133°; C6-C7-C8-O9 57°; C7-C8-O9-H29 178°                                     4.08
4          C1-N2-C3-N4 -5°; N2-C3-N4-H23 167°; C1-N2-C6-C7 32°; C6-C7-C8-O9 -74°; C7-C8-O9-H29 176°                                     6.74
5          C1-N2-C3-N4 -178°; N2-C3-N4-H23 -34°; C1-N2-C6-C7 31°; C6-C7-C8-O9 -63°; C7-C8-O9-H29 173°; hydrogen bond N4-H···O14 2.13 Å  6.77

CN(C(N)=O)[C@@H]1[C@H](CO)CC[C@@]1([N+](=O)[O-])C(F)(F)F:

conformer  shape                                                                                                                      relative energy (kJ/mol)
1          C1-N2-C3-N4 20°; N2-C3-N4-H23 29°; C1-N2-C6-C7 -126°; C6-C7-C8-O9 -87°; C7-C8-O9-H29 74°; hydrogen bond O9-H···O5 1.81 Å   0.00
2          C1-N2-C3-N4 172°; N2-C3-N4-H23 -46°; C1-N2-C6-C7 52°; C6-C7-C8-O9 61°; C7-C8-O9-H29 -76°; hydrogen bond N4-H···O15 2.29 Å  4.31
3          C1-N2-C3-N4 169°; N2-C3-N4-H23 -172°; C1-N2-C6-C7 48°; C6-C7-C8-O9 61°; C7-C8-O9-H29 -165°                                 7.79
4          C1-N2-C3-N4 8°; N2-C3-N4-H23 35°; C1-N2-C6-C7 67°; C6-C7-C8-O9 -79°; C7-C8-O9-H29 174°                                     8.98
5          C1-N2-C3-N4 6°; N2-C3-N4-H23 169°; C1-N2-C6-C7 57°; C6-C7-C8-O9 172°; C7-C8-O9-H29 -71°                                    9.20

CN(C(N)=O)[C@@H]1[C@H](CO)CC[C@]1([N+](=O)[O-])C(F)(F)F:

conformer  shape                                                                                                                    relative energy (kJ/mol)
1          C1-N2-C3-N4 -6°; N2-C3-N4-H23 -33°; C1-N2-C6-C7 -124°; C6-C7-C8-O9 58°; C7-C8-O9-H29 -179°                               0.00
2          C1-N2-C3-N4 1°; N2-C3-N4-H23 20°; C1-N2-C6-C7 -133°; C6-C7-C8-O9 -94°; C7-C8-O9-H29 36°; hydrogen bond O9-H···O5 1.80 Å  3.90
3          C1-N2-C3-N4 2°; N2-C3-N4-H23 -170°; C1-N2-C6-C7 -134°; C6-C7-C8-O9 56°; C7-C8-O9-H29 -84°                                4.24
4          C1-N2-C3-N4 1°; N2-C3-N4-H23 -31°; C1-N2-C6-C7 -132°; C6-C7-C8-O9 167°; C7-C8-O9-H29 168°                                7.99

C=C(C)/C=C/C=N\OC(F)(F)F:

conformer  shape                                                                     relative energy (kJ/mol)
1          C1-C2-C4-C5 -180°; C4-C5-C6-N7 180°; C6-N7-O8-C9 -180°; N7-O8-C9-F10 61°  0.00
2          C1-C2-C4-C5 32°; C4-C5-C6-N7 180°; C6-N7-O8-C9 179°; N7-O8-C9-F10 -180°   14.00
3          C1-C2-C4-C5 180°; C4-C5-C6-N7 1°; C6-N7-O8-C9 179°; N7-O8-C9-F10 -62°     14.13

C=C(C)/C=C\C=N\OC(F)(F)F:

conformer  shape                                                                    relative energy (kJ/mol)
1          C1-C2-C4-C5 180°; C4-C5-C6-N7 179°; C6-N7-O8-C9 -180°; N7-O8-C9-F10 61°  0.00
2          C1-C2-C4-C5 48°; C4-C5-C6-N7 -174°; C6-N7-O8-C9 -179°; N7-O8-C9-F10 61°  1.07
3          C1-C2-C4-C5 173°; C4-C5-C6-N7 -48°; C6-N7-O8-C9 176°; N7-O8-C9-F10 179°  16.18